Effects of one substituent (calculated, isolated molecules, 298.15 K, ±0.5 kcal/mol)

**Deprotonation enthalpy**

substituent,molecule,product,deprotonation enthalpy (kcal/mol)
nitro,O=C(CC1CC1)OC[N+](=O)[O-],O=C(CC1CC1)O[CH-][N+](=O)[O-],349.5
formyl,O=CCOC(=O)CC1CC1,O=C[CH-]OC(=O)CC1CC1,356.8
methylsulfonyl,CS(=O)(=O)COC(=O)CC1CC1,CS(=O)(=O)[CH-]OC(=O)CC1CC1,362.7
methoxycarbonyl,COC(=O)COC(=O)CC1CC1,COC(=O)[CH-]OC(=O)CC1CC1,363.5
cyano,N#CCOC(=O)CC1CC1,N#C[CH-]OC(=O)CC1CC1,364.7

**Proton affinity**

substituent,molecule,product,proton affinity (kcal/mol)
nitro,O=C1CC([N+](=O)[O-])C(=O)N1,O=C1NC(=[OH+])CC1[N+](=O)[O-],185.1
methoxycarbonyl,COC(=O)C1CC(=O)NC1=O,COC(=O)C1CC(=[OH+])NC1=O,196.2
cyclobutyl,O=C1CC(C2CCC2)C(=O)N1,O=C1NC(=[OH+])CC1C1CCC1,199.5
carboxymethyl,O=C(O)CC1CC(=O)NC1=O,O=C(O)CC1CC(=[OH+])NC1=O,201.0
2-hydroxyethyl,O=C1CC(CCO)C(=O)N1,O=C1NC(=[OH+])CC1CCO,202.8